Isomers, computed (isolated molecules, 298.15 K)

C12H15F6NOS (±1.3 kJ/mol):

isomer	enthalpy above the lowest of these (kJ/mol)
C=CC[C@@]12N[C@@](F)(C(F)F)C[C@@]1(OC(F)(F)F)CCCS2	39.8
C=CC[C@@]12N[C@](F)(C(F)F)C[C@@]1(OC(F)(F)F)CCCS2	38.9
C=CC[C@@]12N[C@](F)(C(F)F)C[C@]1(OC(F)(F)F)CCCS2	9.2
C=CC[C@@]12N[C@@](F)(C(F)F)C[C@]1(OC(F)(F)F)CCCS2	0.0

C6H11NO2 (±1.7 kJ/mol):

isomer	enthalpy above the lowest of these (kJ/mol)
CC(=O)[C@@H]1CCN(O)C1	180.2
CC(=O)ON1CCCC1	148.3
CN1CCO[C@@H](C=O)C1	127.9
O=C[C@@H]1CCN(CO)C1	98.3
COC(=O)[C@@H]1CCNC1	35.1
C[C@@H]1CN(C=O)CCO1	32.6
O=CN1CC[C@@H](CO)C1	29.0
CN1CC[C@@H](C(=O)O)C1	0.0

C8H18OSi (±0.8 kJ/mol):

isomer	enthalpy above the lowest of these (kJ/mol)
COC[C@H]1CC[C@@H]([SiH3])CC1	6.1
COC[C@H]1CC[C@H]([SiH3])CC1	0.0

C9H16O3 (±2 kJ/mol):

isomer	enthalpy above the lowest of these (kJ/mol)
COCCC(=O)C(=O)CC(C)C	114.0
CC(C)(C)CC(=O)C(=O)CCO	62.1
CC(C)CC(=O)/C=C(\O)CCO	42.3
CC(=O)OCC(=O)CC(C)(C)C	0.0